Geometry (calculated, isolated molecules, Å, at the energy minimum)

**c1cc(C[C@@]23CCCSC[C@@H]2CCN3)ccn1, C14H20N2S**

37
C14H20N2S
H 0.397 -1.788 2.417
H -0.171 -1.016 -2.016
C -1.975 0.621 2.216
C 0.325 1.080 -2.153
C -3.287 1.047 2.390
C 2.547 -1.155 -1.257
N -0.448 -1.642 0.448
H -1.567 -0.142 2.867
H -0.064 -3.317 1.655
S 3.046 0.391 -2.048
H -3.575 3.334 0.117
H 0.551 1.908 -1.480
C 0.213 0.722 0.973
H 1.986 -1.757 -1.974
H 1.831 1.645 -3.588
H 2.371 -0.302 0.665
H 0.650 0.409 1.923
C 0.341 -2.326 1.460
H -1.374 -1.381 0.763
H -1.235 2.697 -0.330
C -1.787 2.195 0.453
H 1.713 -3.165 0.052
N -3.863 1.998 1.651
H 2.528 -2.512 1.478
C 1.796 -1.001 0.056
H 1.360 -0.048 -3.676
C 0.323 -0.478 -0.013
H -0.452 1.437 -2.835
C 1.701 -2.357 0.786
C -0.240 -0.122 -1.393
H 3.480 -1.684 -1.061
C -3.104 2.556 0.704
H -1.310 0.041 -1.241
H -3.905 0.606 3.162
C 1.558 0.777 -2.988
C -1.189 1.194 1.217
H 0.831 1.539 0.599

Rotational constants (GHz): 0.754, 0.293, 0.230

**c1cc(C[C@@H]2C[C@H]3CCCCN[C@H]3CN2)cnn1, C14H22N4**

40
C14H22N4
H -2.185 -0.824 -0.098
C 1.416 -2.164 -3.633
H 0.231 -1.372 -0.073
C -0.195 -0.801 -0.917
H 1.872 1.809 -0.684
H -0.207 4.269 2.536
H 0.155 0.123 2.186
H -1.461 0.507 4.103
C -0.794 2.428 3.439
C 0.690 -2.543 -2.499
C -0.518 -1.783 -2.042
H 1.582 0.569 0.537
H -0.945 -1.222 -2.875
H 0.194 2.243 3.865
N 0.403 2.725 1.305
H -1.548 3.501 1.708
H 0.985 3.454 0.919
H -0.483 2.467 -0.619
H 1.092 -1.324 -4.236
C 2.349 -4.229 -2.302
N 2.998 -3.813 -3.387
H -1.368 2.989 4.181
H 2.789 -5.086 -1.810
H -1.274 -2.484 -1.683
C -1.453 -0.091 -0.445
C -1.187 0.926 0.669
C -0.075 1.880 0.217
H 1.565 -0.230 -1.773
C 1.128 1.105 -0.308
C -0.915 0.275 2.033
H -2.105 1.511 0.776
N 0.737 0.212 -1.392
H -1.881 0.421 -1.312
N 2.522 -2.767 -4.060
H -1.380 -0.714 2.049
C -0.590 3.303 2.206
C -1.493 1.097 3.184
H 0.707 -4.014 -0.924
C 1.192 -3.631 -1.812
H -2.552 1.279 2.972

Rotational constants (GHz): 1.162, 0.179, 0.173

**c1cc(C[C@@H]2C[C@@H]3CCNC[C@H]3C2)[nH]n1, C12H19N3**

34
C12H19N3
H 0.110 0.571 -2.275
C 2.850 0.854 4.053
H 0.925 -0.978 0.965
C -1.942 0.039 -2.515
H 1.142 1.760 0.244
C -0.112 1.221 1.882
H 0.120 -0.511 4.059
N 2.019 -0.028 4.598
H -0.802 2.415 -0.934
N 0.910 0.067 3.841
C -0.745 0.328 -1.629
C -0.358 -0.905 -0.819
C 1.003 0.975 2.842
C 0.757 -0.375 0.073
C 2.270 1.510 2.950
H 0.814 -1.822 -2.355
H -1.222 -1.179 -0.202
H -1.126 -3.134 -3.119
H -0.805 -0.903 -4.071
H -2.483 -1.456 -3.983
H 0.167 -2.976 -1.175
H -2.815 -0.181 -1.896
C -0.850 1.396 -0.549
H 2.710 2.264 2.322
C 0.314 1.073 0.421
H -1.807 1.286 -0.030
N -1.261 -2.316 -2.540
H -0.924 0.517 2.087
C -0.065 -2.071 -1.737
H 1.696 -0.359 -0.485
C -1.619 -1.176 -3.380
H -0.521 2.222 2.040
H -2.185 0.892 -3.152
H 3.833 0.983 4.472

Rotational constants (GHz): 1.704, 0.265, 0.246

**c1cc(C[C@@H]2CC[C@H]3CCCC[C@@H]3C2)cnn1, C15H22N2**

39
C15H22N2
C 0.273 -0.171 2.487
N -5.052 1.244 -1.567
H 2.704 -1.335 3.191
C -4.089 1.892 -2.219
H 1.118 -1.775 -1.676
H -0.127 0.992 -1.500
H 4.009 -0.406 1.302
H 3.506 0.145 3.688
H 1.126 0.083 4.455
C -2.595 0.050 -2.095
H 0.160 -1.254 2.611
H -3.549 -1.590 -1.065
C 1.177 -0.683 -1.745
C -0.495 -0.385 0.092
H 3.154 1.122 1.439
C 1.368 0.332 3.421
H 1.418 1.423 3.361
N -4.827 -0.007 -1.167
C 0.598 0.121 1.026
H 1.885 -1.559 0.765
C -3.650 -0.573 -1.423
H -4.342 2.900 -2.518
H -2.100 1.920 -3.044
C 3.050 0.040 1.578
H -0.688 0.278 2.748
H -0.958 -0.470 -3.344
C 2.275 -0.176 -0.818
H -1.382 -1.702 -2.162
H -1.453 0.059 0.373
H 3.235 -0.624 -1.087
C -1.274 -0.624 -2.309
C 2.724 -0.252 3.038
H 0.671 1.212 0.906
H 2.385 0.906 -0.945
C 1.958 -0.468 0.644
C -2.843 1.344 -2.510
C -0.182 -0.096 -1.373
H -0.599 -1.470 0.223
H 1.412 -0.444 -2.785

Rotational constants (GHz): 0.982, 0.226, 0.200

**c1cc(C[C@@H]2CC[C@H]3CCCC[C@H]3C2)cnn1, C15H22N2**

39
C15H22N2
C 0.101 -1.106 -3.037
C 1.065 -1.413 -1.931
H 2.086 -1.259 -2.290
H 1.876 -1.894 0.625
H 0.933 0.452 4.181
H 0.977 -2.467 -1.656
C 1.919 -0.832 0.359
C -0.086 2.090 3.197
N -0.665 0.464 -4.709
C -1.772 -1.525 -4.435
H -1.068 -2.909 -2.938
C -0.956 1.526 0.910
H -0.294 2.624 4.125
H -0.065 1.930 0.423
H 2.909 -0.651 -0.066
C 0.102 0.603 3.488
H -0.635 -1.845 0.153
H -0.798 0.232 3.988
H -1.720 -0.314 1.638
H -2.592 -2.143 -4.773
H 1.848 1.065 1.361
C 1.715 0.011 1.613
C 0.843 -0.549 -0.685
H -1.332 3.368 1.976
H -1.318 -0.544 -0.813
N -1.656 -0.359 -5.061
C 0.170 0.101 -3.743
H 0.926 0.500 -0.988
H -2.156 1.966 2.638
C 0.332 -0.222 2.221
H 2.480 -0.229 2.356
C -1.214 2.306 2.195
C -0.780 0.033 1.193
H 0.947 0.824 -3.524
H 0.840 2.512 2.796
H -1.782 1.663 0.208
C -0.922 -1.949 -3.414
C -0.541 -0.778 -0.080
H 0.284 -1.283 2.496

Rotational constants (GHz): 1.033, 0.235, 0.214

**c1cc(C[C@@H]2CC[C@@H]3OCC[C@@H]3C2)nnn1, C12H17N3O**

33
C12H17N3O
H 2.259 1.842 0.300
C 0.216 -1.403 -0.437
H -0.297 -2.357 -0.289
C -2.671 0.774 0.876
H -2.057 0.050 -1.029
H 0.193 1.274 -0.925
H 3.430 -0.370 0.326
C -3.823 2.762 1.329
H 1.798 0.779 1.622
H -3.181 2.208 -0.656
H 0.121 -1.154 -1.499
C 1.729 0.920 0.540
C 2.441 -2.327 -1.194
N -3.334 1.305 3.028
C 2.437 -0.240 -0.127
C -1.945 -0.220 0.024
C -0.457 -0.305 0.377
C 0.264 1.018 0.136
C -3.223 1.947 0.391
H 1.800 -2.053 0.880
H -4.283 3.705 1.067
H -0.387 -0.554 1.441
H 1.841 -3.117 -1.643
N -2.744 0.480 2.184
O 2.587 0.031 -1.519
N -3.871 2.444 2.625
H -2.404 -1.199 0.172
H 2.129 -1.220 -3.068
C 1.695 -1.572 -0.094
H 3.816 -1.282 -2.542
H -0.213 1.823 0.698
C 2.783 -1.212 -2.197
H 3.351 -2.776 -0.797

Rotational constants (GHz): 1.597, 0.240, 0.235